Isomers (computed, isolated molecules, 298.15 K)

C7H13ClOS (±1.9 kJ/mol)

isomer	enthalpy above the lowest of these (kJ/mol)
CS[C@H](Cl)CCCC(C)=O	0
C=CC[C@H](Cl)CC[S@](C)=O	119
C=CCCC[C@H](Cl)[S@@](C)=O	131
C[S@](=O)C[C@@H](Cl)C1CCC1	137
C[S@](=O)[C@H](Cl)CC1CCC1	145

C10H13NO3S (±1 kJ/mol)

isomer	enthalpy above the lowest of these (kJ/mol)
CS(=O)(=O)/C=C/[C@H](O)c1ccc(N)cc1	0
CS(=O)(=O)/C=C\[C@H](O)c1ccc(N)cc1	6

C10H12O2 (±0.9 kJ/mol)

isomer	enthalpy above the lowest of these (kJ/mol)
CC#C/C(O)=C/C(=O)CC1CC1	0
CC#C/C(O)=C\C(=O)CC1CC1	39

C7H12O2Si (±0.8 kJ/mol)

isomer	enthalpy above the lowest of these (kJ/mol)
O=C(O)C/C=C\[C@H]1C[C@@H]1[SiH3]	0
O=C(O)C/C=C/[C@H]1C[C@@H]1[SiH3]	0
O=C(O)C/C=C/[C@H]1C[C@H]1[SiH3]	3
O=C(O)C/C=C\[C@H]1C[C@H]1[SiH3]	5

C8H14O (±1.7 kJ/mol)

isomer	enthalpy above the lowest of these (kJ/mol)
CC/C=C/CCC(C)=O	0
CCC/C=C/CC(C)=O	3
OCC/C=C/C1CCC1	97

C14H23N3O3S2 (±1.3 kJ/mol)

isomer	enthalpy above the lowest of these (kJ/mol)
COCO[C@H]1SNC[C@@H]1C(=O)C/N=N/[C@H]1CS[C@H]2CCC[C@@H]12	0
COCO[C@H]1SNC[C@H]1C(=O)C/N=N/[C@H]1CS[C@@H]2CCC[C@H]21	24
COCO[C@H]1SNC[C@H]1C(=O)C/N=N/[C@@H]1CS[C@H]2CCC[C@H]12	30
COCO[C@H]1SNC[C@@H]1C(=O)C/N=N/[C@H]1CS[C@H]2CCC[C@H]12	30

C7H18NO3P (±2 kJ/mol)

isomer	enthalpy above the lowest of these (kJ/mol)
COP(=O)(OC)[C@H](C)CCCN	0
COP(=O)(CCCCCN)OC	1

C10H12O (±0.9 kJ/mol)

isomer	enthalpy above the lowest of these (kJ/mol)
Cc1ccc([C@H]2O[C@@H]2C)cc1	0
Cc1ccc([C@H]2O[C@H]2C)cc1	3